# Conformers (computed, isolated molecules, atoms numbered as in the SMILES, hydrogens last, machine-learned potential, ±0.1 kcal/mol)

## C=CC/C(=N/O)C(C)(C)C

conformer,shape,energy above the lowest (kcal/mol)
1,C1-C2-C3-C4 -127°; C2-C3-C4-N5 -97°; C4-N5-O6-H16 -180°; C3-C4-C7-C8 -111°,0.00
2,C1-C2-C3-C4 25°; C2-C3-C4-N5 -101°; C4-N5-O6-H16 180°; C3-C4-C7-C8 1°,0.26
3,C1-C2-C3-C4 -125°; C2-C3-C4-N5 0°; C4-N5-O6-H16 -180°; C3-C4-C7-C8 -119°,0.82

## C=CC/C(=N\O)C(C)(C)C

conformer,shape,energy above the lowest (kcal/mol)
1,C1-C2-C3-C4 -123°; C2-C3-C4-N5 -75°; C4-N5-O6-H16 -179°; C3-C4-C7-C8 -174°,0.00
2,C1-C2-C3-C4 10°; C2-C3-C4-N5 -81°; C4-N5-O6-H16 -179°; C3-C4-C7-C8 -172°,0.70
3,C1-C2-C3-C4 -116°; C2-C3-C4-N5 81°; C4-N5-O6-H16 179°; C3-C4-C7-C8 -68°,1.10